## Computed bond lengths and angles (isolated molecules, atoms numbered as in the SMILES, hydrogens last)

### CS[C@H]1C[C@H]1Cl

bond: length (Å)
C1-S2: 1.802
S2-C3: 1.766
C3-C4: 1.509
C4-C5: 1.492
C5-Cl6: 1.748
C5-C3: 1.507

angle: value (degrees)
C1-S2-C3: 99.1
S2-C3-C4: 117.7
S2-C3-C5: 122.2
C4-C3-C5: 59.3
C3-C4-C5: 60.3
C4-C5-Cl6: 119.7
C4-C5-C3: 60.4
Cl6-C5-C3: 121.0

### CCO[C@H]1C[C@H](Cl)[C@]2(OC(=O)C3CCCCC3)OCCC[C@H]12

bond: length (Å)
C1-C2: 1.509
C2-O3: 1.416
O3-C4: 1.415
C4-C5: 1.547
C5-C6: 1.521
C6-Cl7: 1.771
C6-C8: 1.525
C8-O9: 1.435
O9-C10: 1.367
C10=O11: 1.198
C10-C12: 1.510
C12-C13: 1.523
C13-C14: 1.525
C14-C15: 1.525
C15-C16: 1.525
C16-C17: 1.525
C8-O18: 1.380
O18-C19: 1.427
C19-C20: 1.515
C20-C21: 1.525
C21-C22: 1.523
C22-C4: 1.536
C22-C8: 1.531
C17-C12: 1.535

angle: value (degrees)
C1-C2-O3: 108.2
C2-O3-C4: 112.8
O3-C4-C5: 113.1
O3-C4-C22: 107.1
C5-C4-C22: 106.2
C4-C5-C6: 104.1
C5-C6-Cl7: 114.2
C5-C6-C8: 103.0
Cl7-C6-C8: 114.7
C6-C8-O9: 111.6
C6-C8-O18: 108.6
C6-C8-C22: 101.4
O9-C8-O18: 115.2
O9-C8-C22: 107.0

### CCO[C@H]1C[C@H](Cl)[C@]2(OC(=O)C3CCCCC3)OCCC[C@@H]12

bond: length (Å)
C1-C2: 1.510
C2-O3: 1.414
O3-C4: 1.414
C4-C5: 1.558
C5-C6: 1.534
C6-Cl7: 1.788
C6-C8: 1.530
C8-O9: 1.447
O9-C10: 1.355
C10=O11: 1.202
C10-C12: 1.509
C12-C13: 1.535
C13-C14: 1.524
C14-C15: 1.525
C15-C16: 1.525
C16-C17: 1.525
C8-O18: 1.375
O18-C19: 1.435
C19-C20: 1.522
C20-C21: 1.532
C21-C22: 1.514
C22-C4: 1.527
C22-C8: 1.524
C17-C12: 1.522

angle: value (degrees)
C1-C2-O3: 108.2
C2-O3-C4: 112.5
O3-C4-C5: 112.6
O3-C4-C22: 110.3
C5-C4-C22: 104.4
C4-C5-C6: 107.1
C5-C6-Cl7: 111.1
C5-C6-C8: 102.0
Cl7-C6-C8: 110.3
C6-C8-O9: 107.7
C6-C8-O18: 115.9
C6-C8-C22: 102.9
O9-C8-O18: 111.1
O9-C8-C22: 104.7

### OB(O)[C@@H]1CC[C@@](Oc2ccnnn2)(B(O)O)CC1

bond: length (Å)
O1-B2: 1.369
B2-O3: 1.371
B2-C4: 1.572
C4-C5: 1.554
C5-C6: 1.525
C6-C7: 1.535
C7-O8: 1.482
O8-C9: 1.326
C9:C10: 1.395
C10:C11: 1.369
C11:N12: 1.349
N12:N13: 1.307
N13:N14: 1.330
C7-B15: 1.592
B15-O16: 1.367
B15-O17: 1.358
C7-C18: 1.535
C18-C19: 1.522
C19-C4: 1.541
N14:C9: 1.329

angle: value (degrees)
O1-B2-O3: 123.1
O1-B2-C4: 118.2
O3-B2-C4: 118.7
B2-C4-C5: 108.7
B2-C4-C19: 113.6
C5-C4-C19: 110.0
C4-C5-C6: 111.1
C5-C6-C7: 110.5
C6-C7-O8: 108.8
C6-C7-B15: 114.4
C6-C7-C18: 110.8
O8-C7-B15: 109.5
O8-C7-C18: 103.2
B15-C7-C18: 109.6